## Conformers (calculated, gas phase, atoms numbered as in the SMILES, hydrogens last, ±0.004 eV)

### CC(=O)O[C@H]1O[C@@H]1c1ccccc1

conformer: shape | energy above the lowest (eV)
- 1: C1-C2-O4-C5 -178°; C2-O4-C5-O6 94°; O6-C7-C8-C9 162° | 0.000
- 2: C1-C2-O4-C5 -177°; C2-O4-C5-O6 -165°; O6-C7-C8-C9 163° | 0.038
- 3: C1-C2-O4-C5 174°; C2-O4-C5-O6 -58°; O6-C7-C8-C9 -16° | 0.132
- 4: C1-C2-O4-C5 -1°; C2-O4-C5-O6 76°; O6-C7-C8-C9 -17° | 0.199
- 5: C1-C2-O4-C5 0°; C2-O4-C5-O6 -157°; O6-C7-C8-C9 163° | 0.292

### CC(=O)O[C@H](CCN)C1CCC1

- 1: C1-C2-O4-C5 -180°; C2-O4-C5-C6 -104°; O4-C5-C6-C7 62°; C5-C6-C7-N8 62°; C6-C7-N8-H21 54°; hydrogen bond N8-H···O3 2.26 Å | 0.000
- 2: C1-C2-O4-C5 -178°; C2-O4-C5-C6 -103°; O4-C5-C6-C7 64°; C5-C6-C7-N8 63°; C6-C7-N8-H21 -79°; hydrogen bond N8-H···O3 2.22 Å | 0.012
- 3: C1-C2-O4-C5 180°; C2-O4-C5-C6 -144°; O4-C5-C6-C7 66°; C5-C6-C7-N8 64°; C6-C7-N8-H21 -170° | 0.052
- 4: C1-C2-O4-C5 180°; C2-O4-C5-C6 -83°; O4-C5-C6-C7 174°; C5-C6-C7-N8 -175°; C6-C7-N8-H21 -180° | 0.078
- 5: C1-C2-O4-C5 179°; C2-O4-C5-C6 -83°; O4-C5-C6-C7 170°; C5-C6-C7-N8 -64°; C6-C7-N8-H21 -51° | 0.083

### CC(C)(C)CNC(=O)Cc1cccs1

- 1: C1-C2-C5-N6 60°; C2-C5-N6-C7 102°; C5-N6-C7-O8 5°; N6-C7-C9-C10 24°; C7-C9-C10-C11 -96° | 0.000
- 2: C1-C2-C5-N6 60°; C2-C5-N6-C7 102°; C5-N6-C7-O8 1°; N6-C7-C9-C10 -4°; C7-C9-C10-C11 87° | 0.018
- 3: C1-C2-C5-N6 -60°; C2-C5-N6-C7 -102°; C5-N6-C7-O8 1°; N6-C7-C9-C10 11°; C7-C9-C10-C11 -91° | 0.019
- 4: C1-C2-C5-N6 180°; C2-C5-N6-C7 -102°; C5-N6-C7-O8 -7°; N6-C7-C9-C10 -34°; C7-C9-C10-C11 -81° | 0.028
- 5: C1-C2-C5-N6 -61°; C2-C5-N6-C7 -98°; C5-N6-C7-O8 -10°; N6-C7-C9-C10 -75°; C7-C9-C10-C11 -73° | 0.051

### C(=C/c1cccs1)/c1cccs1

- 1: C1-C2-C3-C4 -30°; C2-C1-C8-C9 -32° | 0.000
- 2: C1-C2-C3-C4 -122°; C2-C1-C8-C9 24° | 0.019